A distorted molecule: calculated positions (Å) and forces (eV/Å, ±0.009); atoms in the order of the SMILES, hydrogens last

CCC/C(=N\C)[S@@](C)=O:

Energy above the relaxed shape: 4.739 eV

22
positions, forces
C 2.202 -1.555 -1.521 1.973 7.008 0.584
C 0.841 -1.111 -1.080 -0.826 -2.273 0.646
C 0.646 0.080 -0.128 5.386 -3.261 3.925
C -0.755 0.190 0.332 7.238 5.593 -8.459
N -1.368 -0.341 1.123 -7.505 -3.443 8.793
C -0.997 -1.260 2.160 4.483 0.505 -0.753
S -1.459 1.441 -0.800 -0.011 -1.366 -2.836
C -1.732 2.611 0.402 -7.179 -0.406 0.432
O -0.321 1.872 -1.715 -1.279 -0.028 1.038
H 2.805 -1.705 -0.667 0.921 -0.759 0.683
H 2.776 -0.360 -1.999 -1.439 -3.518 1.150
H 2.313 -2.223 -2.292 -0.142 -1.642 -1.510
H 0.368 -0.835 -1.957 -1.540 0.351 -1.839
H 0.357 -2.103 -0.720 0.154 1.824 -0.119
H 1.413 -0.261 0.893 -2.330 0.818 -2.300
H 1.244 0.941 -0.424 -0.930 0.125 -0.420
H -1.616 -2.047 1.911 -1.618 -1.917 0.985
H -0.957 -0.819 3.261 -0.395 -1.050 -2.645
H 0.069 -1.685 1.766 -1.826 0.841 1.833
H -2.398 3.354 -0.191 1.441 -0.553 1.611
H -2.446 2.101 1.283 1.742 1.201 -2.481
H -0.899 2.915 0.837 3.680 1.951 1.680